**Calculated bond dissociation enthalpies (isolated molecules, 298.15 K, some bonds left out, ±0.5 kcal/mol)**

CSc1ncncc1F

{"bond": "C-S", "radicals_formed": "methyl radical, [CH3] + Fc1cncnc1[S]", "bond_dissociation_enthalpy_kcal_per_mol": 77.7}
{"bond": "C-S", "radicals_formed": "C[S] + Fc1[c]ncnc1", "bond_dissociation_enthalpy_kcal_per_mol": 85.4}
{"bond": "C-F", "radicals_formed": "CSc1[c]cncn1 + fluorine atom, [F]", "bond_dissociation_enthalpy_kcal_per_mol": 124.6}
{"bond": "C-H", "radicals_formed": "[CH2]Sc1ncncc1F + hydrogen atom, [H]", "bond_dissociation_enthalpy_kcal_per_mol": 95.5}
{"bond": "C-H", "radicals_formed": "CSc1n[c]ncc1F + hydrogen atom, [H]", "bond_dissociation_enthalpy_kcal_per_mol": 109.7}
{"bond": "C-H", "radicals_formed": "CSc1ncn[c]c1F + hydrogen atom, [H]", "bond_dissociation_enthalpy_kcal_per_mol": 108.3}

C=CCCOC=CSC

{"bond": "C-C", "radicals_formed": "vinyl radical, [CH]=C + [CH2]COC=CSC", "bond_dissociation_enthalpy_kcal_per_mol": 101.1}
{"bond": "C-C", "radicals_formed": "allyl radical, [CH2]C=C + [CH2]OC=CSC", "bond_dissociation_enthalpy_kcal_per_mol": 74.5}
{"bond": "C-O", "radicals_formed": "[CH2]CC=C + CSC=C[O]", "bond_dissociation_enthalpy_kcal_per_mol": 56.0}
{"bond": "C-O", "radicals_formed": "C=CCC[O] + [CH]=CSC", "bond_dissociation_enthalpy_kcal_per_mol": 100.5}
{"bond": "C-S", "radicals_formed": "[CH]=COCCC=C + C[S]", "bond_dissociation_enthalpy_kcal_per_mol": 85.4}
{"bond": "C-S", "radicals_formed": "C=CCCOC=C[S] + methyl radical, [CH3]", "bond_dissociation_enthalpy_kcal_per_mol": 62.2}
{"bond": "C-H", "radicals_formed": "[CH]=CCCOC=CSC + hydrogen atom, [H]", "bond_dissociation_enthalpy_kcal_per_mol": 111.0}
{"bond": "C-H", "radicals_formed": "C=[C]CCOC=CSC + hydrogen atom, [H]", "bond_dissociation_enthalpy_kcal_per_mol": 108.1}
{"bond": "C-H", "radicals_formed": "C=C[CH]COC=CSC + hydrogen atom, [H]", "bond_dissociation_enthalpy_kcal_per_mol": 86.5}
{"bond": "C-H", "radicals_formed": "C=CC[CH]OC=CSC + hydrogen atom, [H]", "bond_dissociation_enthalpy_kcal_per_mol": 97.4}
{"bond": "C-H", "radicals_formed": "C=CCCO[C]=CSC + hydrogen atom, [H]", "bond_dissociation_enthalpy_kcal_per_mol": 108.9}
{"bond": "C-H", "radicals_formed": "C=CCCOC=[C]SC + hydrogen atom, [H]", "bond_dissociation_enthalpy_kcal_per_mol": 101.8}
{"bond": "C-H", "radicals_formed": "[CH2]SC=COCCC=C + hydrogen atom, [H]", "bond_dissociation_enthalpy_kcal_per_mol": 94.1}

CC(=O)CC=NCc1ccccc1

{"bond": "C-C", "radicals_formed": "methyl radical, [CH3] + O=[C]CC=NCc1ccccc1", "bond_dissociation_enthalpy_kcal_per_mol": 85.0}
{"bond": "C-C", "radicals_formed": "acetyl radical, C[C]=O + [CH2]C=NCc1ccccc1", "bond_dissociation_enthalpy_kcal_per_mol": 72.2}
{"bond": "C-C", "radicals_formed": "[CH2]C(C)=O + [CH]=NCc1ccccc1", "bond_dissociation_enthalpy_kcal_per_mol": 84.6}
{"bond": "C-N", "radicals_formed": "CC(=O)CC=[N] + benzyl radical, [CH2]c1ccccc1", "bond_dissociation_enthalpy_kcal_per_mol": 63.0}
{"bond": "C-C", "radicals_formed": "[CH2]N=CCC(C)=O + phenyl radical, [c]1ccccc1", "bond_dissociation_enthalpy_kcal_per_mol": 90.4}
{"bond": "C-H", "radicals_formed": "[CH2]C(=O)CC=NCc1ccccc1 + hydrogen atom, [H]", "bond_dissociation_enthalpy_kcal_per_mol": 96.0}
{"bond": "C-H", "radicals_formed": "CC(=O)[CH]C=NCc1ccccc1 + hydrogen atom, [H]", "bond_dissociation_enthalpy_kcal_per_mol": 85.1}
{"bond": "C-H", "radicals_formed": "CC(=O)C[C]=NCc1ccccc1 + hydrogen atom, [H]", "bond_dissociation_enthalpy_kcal_per_mol": 97.4}
{"bond": "C-H", "radicals_formed": "CC(=O)CC=N[CH]c1ccccc1 + hydrogen atom, [H]", "bond_dissociation_enthalpy_kcal_per_mol": 79.8}
{"bond": "C-H", "radicals_formed": "CC(=O)CC=NCc1[c]cccc1 + hydrogen atom, [H]", "bond_dissociation_enthalpy_kcal_per_mol": 112.7}
{"bond": "C-H", "radicals_formed": "CC(=O)CC=NCc1c[c]ccc1 + hydrogen atom, [H]", "bond_dissociation_enthalpy_kcal_per_mol": 112.6}
{"bond": "C-H", "radicals_formed": "CC(=O)CC=NCc1cc[c]cc1 + hydrogen atom, [H]", "bond_dissociation_enthalpy_kcal_per_mol": 112.9}

FCNc1cccc(F)c1

{"bond": "C-F", "radicals_formed": "fluorine atom, [F] + [CH2]Nc1cccc(F)c1", "bond_dissociation_enthalpy_kcal_per_mol": 109.0}
{"bond": "C-N", "radicals_formed": "[CH2]F + [NH]c1cccc(F)c1", "bond_dissociation_enthalpy_kcal_per_mol": 81.3}
{"bond": "C-N", "radicals_formed": "[NH]CF + Fc1c[c]ccc1", "bond_dissociation_enthalpy_kcal_per_mol": 102.3}
{"bond": "C-F", "radicals_formed": "FCNc1c[c]ccc1 + fluorine atom, [F]", "bond_dissociation_enthalpy_kcal_per_mol": 126.6}
{"bond": "C-H", "radicals_formed": "F[CH]Nc1cccc(F)c1 + hydrogen atom, [H]", "bond_dissociation_enthalpy_kcal_per_mol": 99.0}
{"bond": "N-H", "radicals_formed": "FC[N]c1cccc(F)c1 + hydrogen atom, [H]", "bond_dissociation_enthalpy_kcal_per_mol": 92.7}
{"bond": "C-H", "radicals_formed": "FCNc1[c]ccc(F)c1 + hydrogen atom, [H]", "bond_dissociation_enthalpy_kcal_per_mol": 113.9}
{"bond": "C-H", "radicals_formed": "FCNc1c[c]cc(F)c1 + hydrogen atom, [H]", "bond_dissociation_enthalpy_kcal_per_mol": 113.0}
{"bond": "C-H", "radicals_formed": "FCNc1cc[c]c(F)c1 + hydrogen atom, [H]", "bond_dissociation_enthalpy_kcal_per_mol": 116.2}
{"bond": "C-H", "radicals_formed": "FCNc1[c]c(F)ccc1 + hydrogen atom, [H]", "bond_dissociation_enthalpy_kcal_per_mol": 115.7}

C#Cc1cccc2cc(C#N)[nH]c12

{"bond": "C-C", "radicals_formed": "[C]#C + N#Cc1cc2ccc[c]c2[nH]1", "bond_dissociation_enthalpy_kcal_per_mol": 142.5}
{"bond": "C-C", "radicals_formed": "C#Cc1cccc2c[c][nH]c12 + [C]#N", "bond_dissociation_enthalpy_kcal_per_mol": 139.3}
{"bond": "C-H", "radicals_formed": "[C]#Cc1cccc2cc(C#N)[nH]c12 + hydrogen atom, [H]", "bond_dissociation_enthalpy_kcal_per_mol": 128.6}
{"bond": "C-H", "radicals_formed": "C#Cc1[c]ccc2cc(C#N)[nH]c12 + hydrogen atom, [H]", "bond_dissociation_enthalpy_kcal_per_mol": 114.5}
{"bond": "C-H", "radicals_formed": "C#Cc1c[c]cc2cc(C#N)[nH]c12 + hydrogen atom, [H]", "bond_dissociation_enthalpy_kcal_per_mol": 113.5}
{"bond": "C-H", "radicals_formed": "C#Cc1cc[c]c2cc(C#N)[nH]c12 + hydrogen atom, [H]", "bond_dissociation_enthalpy_kcal_per_mol": 113.8}
{"bond": "C-H", "radicals_formed": "C#Cc1cccc2[c]c(C#N)[nH]c12 + hydrogen atom, [H]", "bond_dissociation_enthalpy_kcal_per_mol": 121.0}
{"bond": "N-H", "radicals_formed": "C#Cc1cccc2c1[N]C(C#N)=C2 + hydrogen atom, [H]", "bond_dissociation_enthalpy_kcal_per_mol": 96.3}

CC(C)c1cccc(S)n1

{"bond": "C-C", "radicals_formed": "methyl radical, [CH3] + C[CH]c1cccc(S)n1", "bond_dissociation_enthalpy_kcal_per_mol": 77.0}
{"bond": "C-C", "radicals_formed": "isopropyl radical, C[CH]C + Sc1ccc[c]n1", "bond_dissociation_enthalpy_kcal_per_mol": 98.8}
{"bond": "C-S", "radicals_formed": "CC(C)c1ccc[c]n1 + sulfanyl radical, [SH]", "bond_dissociation_enthalpy_kcal_per_mol": 84.7}
{"bond": "C-H", "radicals_formed": "[CH2]C(C)c1cccc(S)n1 + hydrogen atom, [H]", "bond_dissociation_enthalpy_kcal_per_mol": 102.4}
{"bond": "C-H", "radicals_formed": "C[C](C)c1cccc(S)n1 + hydrogen atom, [H]", "bond_dissociation_enthalpy_kcal_per_mol": 87.3}
{"bond": "C-H", "radicals_formed": "CC(C)c1[c]ccc(S)n1 + hydrogen atom, [H]", "bond_dissociation_enthalpy_kcal_per_mol": 113.7}
{"bond": "C-H", "radicals_formed": "CC(C)c1c[c]cc(S)n1 + hydrogen atom, [H]", "bond_dissociation_enthalpy_kcal_per_mol": 112.0}
{"bond": "C-H", "radicals_formed": "CC(C)c1cc[c]c(S)n1 + hydrogen atom, [H]", "bond_dissociation_enthalpy_kcal_per_mol": 113.8}
{"bond": "S-H", "radicals_formed": "CC(C)c1cccc([S])n1 + hydrogen atom, [H]", "bond_dissociation_enthalpy_kcal_per_mol": 85.9}

CCC1COC(C=O)C1

{"bond": "C-C", "radicals_formed": "methyl radical, [CH3] + [CH2]C1COC(C=O)C1", "bond_dissociation_enthalpy_kcal_per_mol": 89.4}
{"bond": "C-C", "radicals_formed": "ethyl radical, [CH2]C + O=CC1C[CH]CO1", "bond_dissociation_enthalpy_kcal_per_mol": 87.6}
{"bond": "C-C", "radicals_formed": "CCC1C[CH]OC1 + formyl radical, [CH]=O", "bond_dissociation_enthalpy_kcal_per_mol": 77.8}
{"bond": "C-H", "radicals_formed": "[CH2]CC1COC(C=O)C1 + hydrogen atom, [H]", "bond_dissociation_enthalpy_kcal_per_mol": 101.5}
{"bond": "C-H", "radicals_formed": "C[CH]C1COC(C=O)C1 + hydrogen atom, [H]", "bond_dissociation_enthalpy_kcal_per_mol": 99.1}
{"bond": "C-H", "radicals_formed": "CC[C]1COC(C=O)C1 + hydrogen atom, [H]", "bond_dissociation_enthalpy_kcal_per_mol": 97.3}
{"bond": "C-H", "radicals_formed": "CCC1[CH]OC(C=O)C1 + hydrogen atom, [H]", "bond_dissociation_enthalpy_kcal_per_mol": 94.6}
{"bond": "C-H", "radicals_formed": "CCC1CO[C](C=O)C1 + hydrogen atom, [H]", "bond_dissociation_enthalpy_kcal_per_mol": 78.4}
{"bond": "C-H", "radicals_formed": "CCC1COC([C]=O)C1 + hydrogen atom, [H]", "bond_dissociation_enthalpy_kcal_per_mol": 89.6}
{"bond": "C-H", "radicals_formed": "CCC1[CH]C(C=O)OC1 + hydrogen atom, [H]", "bond_dissociation_enthalpy_kcal_per_mol": 98.4}

C=C(C)C(=O)CC(=O)S(C)=O

{"bond": "C-C", "radicals_formed": "C=[C]C(=O)CC(=O)S(C)=O + methyl radical, [CH3]", "bond_dissociation_enthalpy_kcal_per_mol": 99.8}
{"bond": "C-C", "radicals_formed": "C=[C]C + CS(=O)C(=O)C[C]=O", "bond_dissociation_enthalpy_kcal_per_mol": 96.1}
{"bond": "C-C", "radicals_formed": "C=C(C)[C]=O + [CH2]C(=O)S(C)=O", "bond_dissociation_enthalpy_kcal_per_mol": 77.5}
{"bond": "C-S", "radicals_formed": "C=C(C)C(=O)C[C]=O + C[S]=O", "bond_dissociation_enthalpy_kcal_per_mol": 47.3}
{"bond": "C-S", "radicals_formed": "C=C(C)C(=O)CC(=O)[S]=O + methyl radical, [CH3]", "bond_dissociation_enthalpy_kcal_per_mol": 54.1}
{"bond": "C-H", "radicals_formed": "[CH]=C(C)C(=O)CC(=O)S(C)=O + hydrogen atom, [H]", "bond_dissociation_enthalpy_kcal_per_mol": 110.8}
{"bond": "C-H", "radicals_formed": "[CH2]C(=C)C(=O)CC(=O)S(C)=O + hydrogen atom, [H]", "bond_dissociation_enthalpy_kcal_per_mol": 90.5}
{"bond": "C-H", "radicals_formed": "C=C(C)C(=O)[CH]C(=O)S(C)=O + hydrogen atom, [H]", "bond_dissociation_enthalpy_kcal_per_mol": 95.7}
{"bond": "C-H", "radicals_formed": "[CH2]S(=O)C(=O)CC(=O)C(=C)C + hydrogen atom, [H]", "bond_dissociation_enthalpy_kcal_per_mol": 101.4}